Conformers (computed, gas phase, atoms numbered as in the SMILES, hydrogens last, ±0.1 kcal/mol)

C=Cc1c[nH]c(N)n1:

conformer: shape, relative energy (kcal/mol)
1: C1-C2-C3-C4 -179°; N5-C6-N7-H14 -55°, 0.00
2: C1-C2-C3-C4 2°; N5-C6-N7-H14 -58°, 1.61

COCNC(=O)COC(F)(F)F:

1: C1-O2-C3-N4 70°; O2-C3-N4-C5 -102°; C3-N4-C5-O6 -2°; N4-C5-C7-O8 -3°; C5-C7-O8-C9 177°, 0.00
2: C1-O2-C3-N4 71°; O2-C3-N4-C5 -102°; C3-N4-C5-O6 -2°; N4-C5-C7-O8 -6°; C5-C7-O8-C9 170°, 0.02
3: C1-O2-C3-N4 -69°; O2-C3-N4-C5 102°; C3-N4-C5-O6 7°; N4-C5-C7-O8 12°; C5-C7-O8-C9 100°, 0.28
4: C1-O2-C3-N4 178°; O2-C3-N4-C5 171°; C3-N4-C5-O6 1°; N4-C5-C7-O8 0°; C5-C7-O8-C9 178°, 3.35

CC(=O)CC(=O)CC(=O)CCl:

1: C1-C2-C4-C5 -151°; C2-C4-C5-O6 134°; C4-C5-C7-C8 -36°; C5-C7-C8-O9 -29°; C7-C8-C10-Cl11 45°, 0.00
2: C1-C2-C4-C5 -172°; C2-C4-C5-O6 -104°; C4-C5-C7-C8 -35°; C5-C7-C8-O9 72°; C7-C8-C10-Cl11 -64°, 0.10
3: C1-C2-C4-C5 -177°; C2-C4-C5-O6 -133°; C4-C5-C7-C8 19°; C5-C7-C8-O9 37°; C7-C8-C10-Cl11 -49°, 0.28
4: C1-C2-C4-C5 88°; C2-C4-C5-O6 -88°; C4-C5-C7-C8 -177°; C5-C7-C8-O9 118°; C7-C8-C10-Cl11 -31°, 0.98
5: C1-C2-C4-C5 169°; C2-C4-C5-O6 -116°; C4-C5-C7-C8 151°; C5-C7-C8-O9 130°; C7-C8-C10-Cl11 -32°, 1.08

CC(=O)N[C@H]1C[C@H](CN)CCC1=O:

1: C1-C2-N4-C5 175°; C2-N4-C5-C6 80°; C6-C7-C8-N9 51°; C7-C8-N9-H24 168°, 0.00
2: C1-C2-N4-C5 174°; C2-N4-C5-C6 80°; C6-C7-C8-N9 175°; C7-C8-N9-H24 -68°, 0.74
3: C1-C2-N4-C5 175°; C2-N4-C5-C6 81°; C6-C7-C8-N9 -57°; C7-C8-N9-H24 84°, 1.64
4: C1-C2-N4-C5 173°; C2-N4-C5-C6 80°; C6-C7-C8-N9 172°; C7-C8-N9-H24 -55°, 1.86
5: C1-C2-N4-C5 174°; C2-N4-C5-C6 79°; C6-C7-C8-N9 -71°; C7-C8-N9-H24 150°, 3.21